## Calculated conformers (gas phase, atoms numbered as in the SMILES, hydrogens last, ±0.4 kJ/mol)

### C[S@](=O)[C@@H](N)C(=O)NCOC(F)(F)F

conformer,shape,relative energy (kJ/mol)
1,C1-S2-C4-N5 -70°; S2-C4-N5-H19 132°; S2-C4-C6-O7 -128°; C4-C6-N8-C9 -171°; C6-N8-C9-O10 80°; hydrogen bond N5-H···O7 2.12 Å; hydrogen bond N8-H···O3 1.88 Å,0.0
2,C1-S2-C4-N5 -68°; S2-C4-N5-H19 134°; S2-C4-C6-O7 -130°; C4-C6-N8-C9 178°; C6-N8-C9-O10 -95°; hydrogen bond N5-H···O7 2.12 Å; hydrogen bond N8-H···O3 1.91 Å,5.5
3,C1-S2-C4-N5 -77°; S2-C4-N5-H19 92°; S2-C4-C6-O7 -116°; C4-C6-N8-C9 -169°; C6-N8-C9-O10 78°; hydrogen bond N8-H···O3 2.00 Å,8.1
4,C1-S2-C4-N5 154°; S2-C4-N5-H19 -60°; S2-C4-C6-O7 38°; C4-C6-N8-C9 -174°; C6-N8-C9-O10 87°,11.4

### CC(=O)C/C=[O+]/[O-]

conformer,shape,relative energy (kJ/mol)
1,C1-C2-C4-C5 -171°; C2-C4-C5-O6 132°,0.0
2,C1-C2-C4-C5 78°; C2-C4-C5-O6 -104°,1.1
3,C1-C2-C4-C5 49°; C2-C4-C5-O6 -101°,1.3

### CC(=O)C/C=[O+]\[O-]

conformer,shape,relative energy (kJ/mol)
1,C1-C2-C4-C5 -135°; C2-C4-C5-O6 60°,0.0
2,C1-C2-C4-C5 -179°; C2-C4-C5-O6 -180°,0.4
3,C1-C2-C4-C5 24°; C2-C4-C5-O6 62°,6.2

### Cc1nc(CO)no1

conformer,shape,relative energy (kJ/mol)
1,N3-C4-C5-O6 48°; C4-C5-O6-H14 -50°,0.0
2,N3-C4-C5-O6 -173°; C4-C5-O6-H14 -25°; hydrogen bond O6-H···N7 2.24 Å,2.2
3,N3-C4-C5-O6 -68°; C4-C5-O6-H14 170°,10.5